Proton affinities, computed (isolated molecules, 298.15 K, machine-learned potential, ±2 kJ/mol)

CC(C)(C)C(O)C=CC(=O)O:

ion formed                 atom  proton affinity (kJ/mol)
CC(C)(C)C(O)C=CC(O)=[OH+]  O     884.4

O=C(NC[N+](=O)[O-])OCF:

ion formed                  atom  proton affinity (kJ/mol)
O=[N+]([O-])CNC(=[OH+])OCF  O     802.5